Conformers, computed (isolated molecules, atoms numbered as in the SMILES, hydrogens last, from a machine-learned potential, ±0.4 kJ/mol):

NS(=O)(=O)[C@H]1CNC[C@H]2NCC[C@@H]21

conformer	shape	relative energy (kJ/mol)
1	H14-N1-S2-O3 131°; N1-S2-C5-C6 59°; S2 on C5 equatorial; N10 on C9 equatorial; C12 on C13 equatorial	0.0
2	H14-N1-S2-O3 131°; N1-S2-C5-C6 -65°; S2 on C5 equatorial; N10 on C9 equatorial; C12 on C13 equatorial	0.0
3	H14-N1-S2-O3 -8°; N1-S2-C5-C6 65°	14.8
4	H14-N1-S2-O3 -132°; N1-S2-C5-C6 65°	15.2
5	H14-N1-S2-O3 -125°; N1-S2-C5-C6 -55°	15.8

NS(=O)(=O)[C@H]1CNC[C@@H]2NCC[C@@H]12

conformer	shape	relative energy (kJ/mol)
1	H14-N1-S2-O3 0°; N1-S2-C5-C6 64°; S2 on C5 axial; N10 on C9 equatorial; C12 on C13 equatorial	0.0
2	H14-N1-S2-O3 126°; N1-S2-C5-C6 163°; S2 on C5 axial; N10 on C9 equatorial; C12 on C13 equatorial	4.1
3	H14-N1-S2-O3 15°; N1-S2-C5-C6 -54°; S2 on C5 axial; N10 on C9 equatorial; C12 on C13 equatorial	10.7
4	H14-N1-S2-O3 0°; N1-S2-C5-C6 168°	22.5
5	H14-N1-S2-O3 130°; N1-S2-C5-C6 51°	22.8

NS(=O)(=O)[C@H]1CO[C@H](F)[C@H](O)C[C@H](NOC(=O)O)[C@@H]1Cl

conformer	shape	relative energy (kJ/mol)
1	H21-N1-S2-O3 15°; N1-S2-C5-C6 36°; C8-C10-O11-H28 57°; C12-C13-N14-O15 172°; C13-N14-O15-C16 -87°	0.0
2	H21-N1-S2-O3 -140°; N1-S2-C5-C6 64°; C8-C10-O11-H28 48°; C12-C13-N14-O15 -62°; C13-N14-O15-C16 -106°; hydrogen bond N14-H···O17 2.07 Å	6.2
3	H21-N1-S2-O3 129°; N1-S2-C5-C6 -57°; C8-C10-O11-H28 49°; C12-C13-N14-O15 179°; C13-N14-O15-C16 143°	6.7
4	H21-N1-S2-O3 140°; N1-S2-C5-C6 163°; C8-C10-O11-H28 -128°; C12-C13-N14-O15 68°; C13-N14-O15-C16 110°; hydrogen bond N14-H···O17 1.99 Å	9.0
5	H21-N1-S2-O3 -1°; N1-S2-C5-C6 168°; C8-C10-O11-H28 47°; C12-C13-N14-O15 63°; C13-N14-O15-C16 -120°; hydrogen bond N14-H···O17 2.03 Å	9.3

NS(=O)(=O)[C@H]1CO[C@H](F)[C@@H](O)C[C@H](NOC(=O)O)[C@H]1Cl

conformer	shape	relative energy (kJ/mol)
1	H21-N1-S2-O3 151°; N1-S2-C5-C6 -48°; C8-C10-O11-H28 -50°; C12-C13-N14-O15 161°; C13-N14-O15-C16 -89°	0.0
2	H21-N1-S2-O3 148°; N1-S2-C5-C6 -60°; C8-C10-O11-H28 -49°; C12-C13-N14-O15 -178°; C13-N14-O15-C16 -74°; hydrogen bond O18-H···O4 2.12 Å	0.4
3	H21-N1-S2-O3 -111°; N1-S2-C5-C6 -52°; C8-C10-O11-H28 -59°; C12-C13-N14-O15 -73°; C13-N14-O15-C16 -120°; hydrogen bond N14-H···O17 2.01 Å	1.7
4	H21-N1-S2-O3 150°; N1-S2-C5-C6 -48°; C8-C10-O11-H28 -59°; C12-C13-N14-O15 70°; C13-N14-O15-C16 -119°; hydrogen bond N14-H···O17 2.05 Å	3.9
5	H21-N1-S2-O3 -3°; N1-S2-C5-C6 73°; C8-C10-O11-H28 -58°; C12-C13-N14-O15 55°; C13-N14-O15-C16 121°; hydrogen bond N14-H···O7 2.25 Å	5.2